Computed positions (Å), a relaxed molecule. Atoms in the order of the SMILES, hydrogens last

CCOC[Si](C)(C)C:

C1: at (2.294, -2.758, -0.713)
C2: at (1.502, -1.660, -1.378)
O3: at (0.804, -0.939, -0.384)
C4: at (0.031, 0.120, -0.932)
Si5: at (-0.860, 1.003, 0.477)
C6: at (0.416, 1.671, 1.660)
C7: at (-1.866, 2.390, -0.268)
C8: at (-1.968, -0.225, 1.339)
H9: at (2.838, -3.334, -1.461)
H10: at (1.632, -3.431, -0.172)
H11: at (3.011, -2.339, -0.010)
H12: at (0.786, -2.076, -2.098)
H13: at (2.163, -0.978, -1.928)
H14: at (-0.691, -0.276, -1.661)
H15: at (0.679, 0.817, -1.482)
H16: at (1.019, 0.856, 2.062)
H17: at (-0.050, 2.194, 2.497)
H18: at (1.087, 2.371, 1.161)
H19: at (-2.602, 2.008, -0.977)
H20: at (-2.408, 2.936, 0.507)
H21: at (-1.233, 3.105, -0.795)
H22: at (-2.510, 0.238, 2.163)
H23: at (-1.375, -1.046, 1.741)
H24: at (-2.700, -0.647, 0.651)